Bond dissociation enthalpy by substituent, computed (isolated molecules, 298.15 K, ±2 kJ/mol):

substituent: molecule, product, bond dissociation enthalpy (kJ/mol)
- methylthio: CSCCCCCO, [CH2]CSC + [CH2]CCO, 368
- mercapto: OCCCCCS, [CH2]CCO + [CH2]CS, 368
- isopropyl: CC(C)CCCCCO, [CH2]CC(C)C + [CH2]CCO, 371
- ethyl: CCCCCCCO, [CH2]CCC + [CH2]CCO, 371
- cyclopropyl: OCCCCCC1CC1, [CH2]CCO + [CH2]CC1CC1, 371
- vinyl: C=CCCCCCO, [CH2]CC=C + [CH2]CCO, 373
- benzyl: OCCCCCCc1ccccc1, [CH2]CCO + [CH2]CCc1ccccc1, 373
- chloro: OCCCCCCl, [CH2]CCO + [CH2]CCl, 373
- carboxy: O=C(O)CCCCCO, [CH2]CC(=O)O + [CH2]CCO, 375
- ethynyl: C#CCCCCCO, C#CC[CH2] + [CH2]CCO, 377
- methoxycarbonyl: COC(=O)CCCCCO, [CH2]CC(=O)OC + [CH2]CCO, 382
- acetamido: CC(=O)NCCCCCO, [CH2]CNC(C)=O + [CH2]CCO, 385

- vinyl: C#CCNC(=O)C(N)C=C, C#CCNC(=O)[CH]C=C + [NH2], 292
- ethynyl: C#CCNC(=O)C(N)C#C, C#C[CH]C(=O)NCC#C + [NH2], 296
- amino: C#CCNC(=O)C(N)N, C#CCNC(=O)[CH]N + [NH2], 318
- methoxycarbonyl: C#CCNC(=O)C(N)C(=O)OC, C#CCNC(=O)[CH]C(=O)OC + [NH2], 330
- hydroxy: C#CCNC(=O)C(N)O, C#CCNC(=O)[CH]O + [NH2], 335
- methoxy: C#CCNC(=O)C(N)OC, C#CCNC(=O)[CH]OC + [NH2], 338
- methyl: C#CCNC(=O)C(C)N, C#CCNC(=O)[CH]C + [NH2], 344
- isopropyl: C#CCNC(=O)C(N)C(C)C, C#CCNC(=O)[CH]C(C)C + [NH2], 347
- carboxy: C#CCNC(=O)C(N)C(=O)O, C#CCNC(=O)[CH]C(=O)O + [NH2], 348
- chloro: C#CCNC(=O)C(N)Cl, C#CCNC(=O)[CH]Cl + [NH2], 349
- aminomethyl: C#CCNC(=O)C(N)CN, C#CCNC(=O)[CH]CN + [NH2], 357
- methylsulfonyl: C#CCNC(=O)C(N)S(C)(=O)=O, C#CCNC(=O)[CH]S(C)(=O)=O + [NH2], 372

- cyclobutyl: Clc1ccc(COCOCC2CCC2)cc1, Clc1ccc(CO[CH]OCC2CCC2)cc1 + [H], 403
- H: COCOCc1ccc(Cl)cc1, CO[CH]OCc1ccc(Cl)cc1 + [H], 408
- trifluoromethoxy: FC(F)(F)OCOCOCc1ccc(Cl)cc1, FC(F)(F)OCO[CH]OCc1ccc(Cl)cc1 + [H], 410
- fluoro: FCOCOCc1ccc(Cl)cc1, FCO[CH]OCc1ccc(Cl)cc1 + [H], 411
- silyl: [SiH3]COCOCc1ccc(Cl)cc1, [SiH3]CO[CH]OCc1ccc(Cl)cc1 + [H], 411
- phenyl: Clc1ccc(COCOCc2ccccc2)cc1, Clc1ccc(CO[CH]OCc2ccccc2)cc1 + [H], 413
- ethynyl: C#CCOCOCc1ccc(Cl)cc1, C#CCO[CH]OCc1ccc(Cl)cc1 + [H], 413